# Calculated conformers (gas phase, atoms numbered as in the SMILES, hydrogens last, ±0.1 kcal/mol)

## O=C(O)[C@@H]1CCCCS[C@]1(Br)NNC(F)(F)F

{"conformer": "1", "shape": "O1-C2-O3-H18 0°; O1-C2-C4-C5 86°; S9-C10-N12-N13 64°; C10-N12-N13-C14 -120°; N12-N13-C14-F15 -60°; hydrogen bond N12-H···O1 1.94 Å", "energy_above_the_lowest_kcal_per_mol": 0.00}
{"conformer": "2", "shape": "O1-C2-O3-H18 -2°; O1-C2-C4-C5 -100°; S9-C10-N12-N13 56°; C10-N12-N13-C14 -159°; N12-N13-C14-F15 68°", "energy_above_the_lowest_kcal_per_mol": 2.24}
{"conformer": "3", "shape": "O1-C2-O3-H18 -2°; O1-C2-C4-C5 -101°; S9-C10-N12-N13 65°; C10-N12-N13-C14 -121°; N12-N13-C14-F15 -179°", "energy_above_the_lowest_kcal_per_mol": 2.92}
{"conformer": "4", "shape": "O1-C2-O3-H18 174°; O1-C2-C4-C5 72°; S9-C10-N12-N13 65°; C10-N12-N13-C14 -119°; N12-N13-C14-F15 -60°; hydrogen bond N12-H···O1 1.95 Å", "energy_above_the_lowest_kcal_per_mol": 4.88}

## CP(C)[SiH2]CS(C)(=O)=O

{"conformer": "1", "shape": "C1-P2-Si4-C5 -38°; P2-Si4-C5-S6 -55°; Si4-C5-S6-C7 -165°", "energy_above_the_lowest_kcal_per_mol": 0.00}
{"conformer": "2", "shape": "C1-P2-Si4-C5 -98°; P2-Si4-C5-S6 79°; Si4-C5-S6-C7 -169°", "energy_above_the_lowest_kcal_per_mol": 0.31}
{"conformer": "3", "shape": "C1-P2-Si4-C5 164°; P2-Si4-C5-S6 80°; Si4-C5-S6-C7 75°", "energy_above_the_lowest_kcal_per_mol": 0.99}
{"conformer": "4", "shape": "C1-P2-Si4-C5 174°; P2-Si4-C5-S6 -160°; Si4-C5-S6-C7 -170°", "energy_above_the_lowest_kcal_per_mol": 1.49}
{"conformer": "5", "shape": "C1-P2-Si4-C5 -52°; P2-Si4-C5-S6 -95°; Si4-C5-S6-C7 -73°", "energy_above_the_lowest_kcal_per_mol": 1.69}

## CC[C@@H]1CCC[C@@H](Cc2c(OC)cc3cc(F)ccc3c2C)C1

{"conformer": "1", "shape": "C1-C2-C3-C4 -66°; C6-C7-C8-C9 -175°; C7-C8-C9-C10 -100°; C9-C10-O11-C12 178°; C2 on C3 axial; C8 on C7 equatorial", "energy_above_the_lowest_kcal_per_mol": 0.00}
{"conformer": "2", "shape": "C1-C2-C3-C4 -64°; C6-C7-C8-C9 -64°; C7-C8-C9-C10 100°; C9-C10-O11-C12 -179°; C2 on C3 axial; C8 on C7 equatorial", "energy_above_the_lowest_kcal_per_mol": 0.05}
{"conformer": "3", "shape": "C1-C2-C3-C4 -64°; C6-C7-C8-C9 -65°; C7-C8-C9-C10 -79°; C9-C10-O11-C12 179°; C2 on C3 axial; C8 on C7 equatorial", "energy_above_the_lowest_kcal_per_mol": 0.14}
{"conformer": "4", "shape": "C1-C2-C3-C4 75°; C6-C7-C8-C9 -172°; C7-C8-C9-C10 -101°; C9-C10-O11-C12 178°; C2 on C3 axial; C8 on C7 equatorial", "energy_above_the_lowest_kcal_per_mol": 3.63}

## C1CC[C@@H]2[C@@H]3NCCCC[C@@H]3S[C@H]2CC1

{"conformer": "1", "shape": "differs in other angles", "energy_above_the_lowest_kcal_per_mol": 0.00}
{"conformer": "2", "shape": "differs in other angles", "energy_above_the_lowest_kcal_per_mol": 0.77}
{"conformer": "3", "shape": "differs in other angles", "energy_above_the_lowest_kcal_per_mol": 2.80}
{"conformer": "4", "shape": "differs in other angles", "energy_above_the_lowest_kcal_per_mol": 5.70}
{"conformer": "5", "shape": "differs in other angles", "energy_above_the_lowest_kcal_per_mol": 7.72}